Torsional energies (calculated, gas phase, the rest relaxed at each angle, atoms numbered as in the SMILES, hydrogens last, ±0.004 eV)

COCc1ccon1

{"c1_o2_c3_c4_angle_degrees": -120, "energy_ev": 0.113}
{"c1_o2_c3_c4_angle_degrees": -60, "energy_ev": 0.007}
{"c1_o2_c3_c4_angle_degrees": 0, "energy_ev": 0.245}
{"c1_o2_c3_c4_angle_degrees": 60, "energy_ev": 0.007}
{"c1_o2_c3_c4_angle_degrees": 120, "energy_ev": 0.113}
{"c1_o2_c3_c4_angle_degrees": 180, "energy_ev": 0.024}

N=CCF

{"n1_c2_c3_f4_angle_degrees": -120, "energy_ev": 0.112}
{"n1_c2_c3_f4_angle_degrees": -60, "energy_ev": 0.183}
{"n1_c2_c3_f4_angle_degrees": 0, "energy_ev": 0.000}
{"n1_c2_c3_f4_angle_degrees": 60, "energy_ev": 0.183}
{"n1_c2_c3_f4_angle_degrees": 120, "energy_ev": 0.112}
{"n1_c2_c3_f4_angle_degrees": 180, "energy_ev": 0.110}

CC(=O)NCCl

{"c1_c2_n4_c5_angle_degrees": -120, "energy_ev": 0.375}
{"c1_c2_n4_c5_angle_degrees": -60, "energy_ev": 0.292}
{"c1_c2_n4_c5_angle_degrees": 0, "energy_ev": 0.020}
{"c1_c2_n4_c5_angle_degrees": 60, "energy_ev": 0.292}
{"c1_c2_n4_c5_angle_degrees": 120, "energy_ev": 0.375}
{"c1_c2_n4_c5_angle_degrees": 180, "energy_ev": 0.077}

C=CC(=O)CF

{"c1_c2_c3_o4_angle_degrees": -120, "energy_ev": 0.184}
{"c1_c2_c3_o4_angle_degrees": -60, "energy_ev": 0.154}
{"c1_c2_c3_o4_angle_degrees": 0, "energy_ev": 0.000}
{"c1_c2_c3_o4_angle_degrees": 60, "energy_ev": 0.154}
{"c1_c2_c3_o4_angle_degrees": 120, "energy_ev": 0.184}
{"c1_c2_c3_o4_angle_degrees": 180, "energy_ev": 0.062}

O=C1CC[C@@H]1c1ccc(C(F)(F)F)cc1

{"c8_c9_c10_f11_angle_degrees": -120, "energy_ev": 0.001}
{"c8_c9_c10_f11_angle_degrees": -60, "energy_ev": 0.001}
{"c8_c9_c10_f11_angle_degrees": 0, "energy_ev": 0.002}
{"c8_c9_c10_f11_angle_degrees": 60, "energy_ev": 0.003}
{"c8_c9_c10_f11_angle_degrees": 120, "energy_ev": 0.001}
{"c8_c9_c10_f11_angle_degrees": 180, "energy_ev": 0.002}